# Computed conformers (gas phase, atoms numbered as in the SMILES, hydrogens last, ±0.004 eV)

## CP(C)/C=C/[C@H](C=O)CF

conformer	shape	relative energy (eV)
1	C1-P2-C4-C5 -128°; C4-C5-C6-C7 24°; C5-C6-C7-O8 -121°; C5-C6-C9-F10 -60°	0.000
2	C1-P2-C4-C5 131°; C4-C5-C6-C7 124°; C5-C6-C7-O8 -128°; C5-C6-C9-F10 -66°	0.009
3	C1-P2-C4-C5 -128°; C4-C5-C6-C7 -101°; C5-C6-C7-O8 -145°; C5-C6-C9-F10 55°	0.014
4	C1-P2-C4-C5 -129°; C4-C5-C6-C7 -113°; C5-C6-C7-O8 145°; C5-C6-C9-F10 62°	0.024
5	C1-P2-C4-C5 128°; C4-C5-C6-C7 -115°; C5-C6-C7-O8 154°; C5-C6-C9-F10 62°	0.025

## CP(C)/C=C\[C@H](C=O)CF

conformer	shape	relative energy (eV)
1	C1-P2-C4-C5 -112°; C4-C5-C6-C7 -123°; C5-C6-C7-O8 -118°; C5-C6-C9-F10 -64°	0.000
2	C1-P2-C4-C5 -126°; C4-C5-C6-C7 -101°; C5-C6-C7-O8 -117°; C5-C6-C9-F10 -63°	0.000
3	C1-P2-C4-C5 123°; C4-C5-C6-C7 -91°; C5-C6-C7-O8 -140°; C5-C6-C9-F10 54°	0.020
4	C1-P2-C4-C5 133°; C4-C5-C6-C7 -153°; C5-C6-C7-O8 -6°; C5-C6-C9-F10 178°	0.031
5	C1-P2-C4-C5 -140°; C4-C5-C6-C7 49°; C5-C6-C7-O8 -161°; C5-C6-C9-F10 -60°	0.068

## CP(C)/C=C/[C@H](C=O)Cc1ccccc1

conformer	shape	relative energy (eV)
1	C1-P2-C4-C5 122°; C4-C5-C6-C7 -121°; C5-C6-C7-O8 -119°; C5-C6-C9-C10 -62°; C6-C9-C10-C11 -77°	0.000
2	C1-P2-C4-C5 118°; C4-C5-C6-C7 -127°; C5-C6-C7-O8 -120°; C5-C6-C9-C10 -62°; C6-C9-C10-C11 -74°	0.003
3	C1-P2-C4-C5 134°; C4-C5-C6-C7 -106°; C5-C6-C7-O8 -141°; C5-C6-C9-C10 49°; C6-C9-C10-C11 88°	0.055
4	C1-P2-C4-C5 -132°; C4-C5-C6-C7 112°; C5-C6-C7-O8 99°; C5-C6-C9-C10 -177°; C6-C9-C10-C11 74°	0.077

## CP(C)/C=C\[C@H](C=O)Cc1ccccc1

conformer	shape	relative energy (eV)
1	C1-P2-C4-C5 142°; C4-C5-C6-C7 -123°; C5-C6-C7-O8 -119°; C5-C6-C9-C10 -67°; C6-C9-C10-C11 102°	0.000
2	C1-P2-C4-C5 127°; C4-C5-C6-C7 34°; C5-C6-C7-O8 -151°; C5-C6-C9-C10 56°; C6-C9-C10-C11 82°	0.082

## CP(C)/C=C/[C@H](C=O)OC(F)(F)F

conformer	shape	relative energy (eV)
1	C1-P2-C4-C5 -132°; C4-C5-C6-C7 118°; C5-C6-C7-O8 79°; C5-C6-O9-C10 -155°; C6-O9-C10-F11 65°	0.000
2	C1-P2-C4-C5 135°; C4-C5-C6-C7 -102°; C5-C6-C7-O8 87°; C5-C6-O9-C10 -158°; C6-O9-C10-F11 -56°	0.045
3	C1-P2-C4-C5 129°; C4-C5-C6-C7 -30°; C5-C6-C7-O8 85°; C5-C6-O9-C10 -155°; C6-O9-C10-F11 -175°	0.045
4	C1-P2-C4-C5 -129°; C4-C5-C6-C7 18°; C5-C6-C7-O8 -114°; C5-C6-O9-C10 -143°; C6-O9-C10-F11 -54°	0.125

## CP(C)/C=C\[C@H](C=O)OC(F)(F)F

conformer	shape	relative energy (eV)
1	C1-P2-C4-C5 -153°; C4-C5-C6-C7 -95°; C5-C6-C7-O8 74°; C5-C6-O9-C10 -152°; C6-O9-C10-F11 -175°	0.000
2	C1-P2-C4-C5 -147°; C4-C5-C6-C7 -91°; C5-C6-C7-O8 55°; C5-C6-O9-C10 -141°; C6-O9-C10-F11 -177°	0.001
3	C1-P2-C4-C5 -126°; C4-C5-C6-C7 -121°; C5-C6-C7-O8 31°; C5-C6-O9-C10 -99°; C6-O9-C10-F11 -63°	0.033
4	C1-P2-C4-C5 -138°; C4-C5-C6-C7 -93°; C5-C6-C7-O8 -112°; C5-C6-O9-C10 -146°; C6-O9-C10-F11 66°	0.062